# Computed enthalpies of isomers (gas phase, 298.15 K, from a machine-learned potential, ±1.2 kJ/mol)

## C18H33NOS2

isomer: enthalpy above the lowest of these (kJ/mol)
CCO[C@@]1(CC)CC[C@@]2(NC)CCCC[C@@H]3SCSC[C@@]32C1: 0.0
CCO[C@@]1(CC)CC[C@]2(NC)CCCC[C@@H]3SCSC[C@@]32C1: 14.1
CCO[C@@]1(CC)CC[C@]2(NC)CCCC[C@@H]3SCSC[C@]32C1: 18.9
CCO[C@@]1(CC)CC[C@@]2(NC)CCCC[C@@H]3SCSC[C@]32C1: 30.3

## C12H10FNO

C=C[C@@H](F)O/C=C\c1ccc(C#N)cc1: 0.0
C=C[C@@H](F)O/C=C/c1ccc(C#N)cc1: 2.8